Conformers, calculated (isolated molecules, atoms numbered as in the SMILES, hydrogens last, from a machine-learned potential, ±0.1 kcal/mol):

**O=C(Cn1nnnc1/C(=N\O)B(O)O)Nc1nccs1**

conformer: shape | ΔE (kcal/mol)
1: O1-C2-C3-N4 11°; C2-C3-N4-N5 -129°; N7-C8-C9-N10 -148°; C9-N10-O11-H23 176°; C8-C9-B12-O13 -13°; hydrogen bond O13-H···N7 1.98 Å | 0.00
2: O1-C2-C3-N4 -147°; C2-C3-N4-N5 -78°; N7-C8-C9-N10 125°; C9-N10-O11-H23 176°; C8-C9-B12-O13 -12°; hydrogen bond N15-H···N5 2.25 Å | 0.56
3: O1-C2-C3-N4 111°; C2-C3-N4-N5 -92°; N7-C8-C9-N10 -137°; C9-N10-O11-H23 175°; C8-C9-B12-O13 160°; hydrogen bond O14-H···N7 2.00 Å | 3.45
4: O1-C2-C3-N4 177°; C2-C3-N4-N5 -112°; N7-C8-C9-N10 82°; C9-N10-O11-H23 158°; C8-C9-B12-O13 -20°; hydrogen bond O11-H···N17 2.19 Å; hydrogen bond N15-H···O11 1.94 Å | 5.44
5: O1-C2-C3-N4 -23°; C2-C3-N4-N5 -112°; N7-C8-C9-N10 -117°; C9-N10-O11-H23 175°; C8-C9-B12-O13 -8° | 8.18

**O=C(F)[C@H]1CCS[C@@](Nc2cncc(Br)c2)(S(=O)(=O)CS)S1**

1: O1-C2-C4-C5 8°; S7-C8-N9-C10 -69°; C8-N9-C10-C11 -170°; S7-C8-S17-O18 72°; C8-S17-C20-S21 -64°; C2 on C4 axial; N9 on C8 equatorial; S17 on C8 axial; hydrogen bond N9-H···O19 2.19 Å | 0.00
2: O1-C2-C4-C5 -12°; S7-C8-N9-C10 -74°; C8-N9-C10-C11 -94°; S7-C8-S17-O18 49°; C8-S17-C20-S21 -88° | 2.93
3: O1-C2-C4-C5 -9°; S7-C8-N9-C10 172°; C8-N9-C10-C11 -105°; S7-C8-S17-O18 -79°; C8-S17-C20-S21 171° | 4.57
4: O1-C2-C4-C5 -119°; S7-C8-N9-C10 169°; C8-N9-C10-C11 -107°; S7-C8-S17-O18 -75°; C8-S17-C20-S21 -175° | 4.96
5: O1-C2-C4-C5 114°; S7-C8-N9-C10 -156°; C8-N9-C10-C11 151°; S7-C8-S17-O18 175°; C8-S17-C20-S21 -175°; C2 on C4 equatorial; N9 on C8 axial; S17 on C8 equatorial | 5.23

**O=C(N(B(O)O)c1nnsn1)C(F)(F)F**

1: O1-C2-N3-B4 -19°; C2-N3-B4-O5 -169°; N3-B4-O5-H16 7°; N3-B4-O6-H17 4°; C2-N3-C7-N8 -37°; hydrogen bond O5-H···N11 2.00 Å; hydrogen bond O6-H···O1 1.87 Å | 0.00
2: O1-C2-N3-B4 -52°; C2-N3-B4-O5 -3°; N3-B4-O5-H16 -177°; N3-B4-O6-H17 4°; C2-N3-C7-N8 170°; hydrogen bond O6-H···N8 1.92 Å | 1.81
3: O1-C2-N3-B4 -124°; C2-N3-B4-O5 174°; N3-B4-O5-H16 -7°; N3-B4-O6-H17 -180°; C2-N3-C7-N8 23°; hydrogen bond O5-H···N11 1.96 Å | 2.99

17
O=C(N(B(O)O)c1nnsn1)C(F)(F)F conformer 1, 0.00 kcal/mol
O -2.3351 0.0846 -0.6539
C -1.1369 0.2232 -0.6783
N -0.3034 -0.0685 0.3918
B -0.8671 -0.1742 1.7898
O -0.0327 -0.2334 2.8436
O -2.1916 -0.2023 1.9864
C 1.0322 -0.3841 0.1491
N 1.3571 -1.1179 -0.9606
N 2.6256 -1.3492 -1.0076
S 3.3532 -0.6948 0.3224
N 2.0101 -0.0658 0.9712
C -0.5463 0.9028 -1.9481
F -1.3636 1.8863 -2.2952
F -0.4678 0.0493 -2.9551
F 0.6577 1.4392 -1.7373
H 0.8929 -0.0908 2.6247
H -2.6844 -0.2045 1.1571

17
O=C(N(B(O)O)c1nnsn1)C(F)(F)F conformer 2, 1.81 kcal/mol
O -1.4209 0.9601 1.7665
C -0.5094 0.8631 1.0060
N -0.2779 -0.2674 0.1760
B -0.2430 -1.6203 0.7673
O -0.3877 -1.6699 2.1106
O -0.0378 -2.7268 0.0272
C -0.1528 -0.0119 -1.1724
N 0.2710 -0.9890 -2.0367
N 0.3062 -0.5502 -3.2555
S -0.1669 1.0217 -3.2764
N -0.4573 1.1604 -1.6946
C 0.5682 1.9811 0.9929
F 1.0396 2.1078 2.2297
F 1.5985 1.7059 0.1951
F 0.0425 3.1396 0.6262
H -0.3173 -2.5665 2.4415
H 0.1449 -2.5378 -0.9035

17
O=C(N(B(O)O)c1nnsn1)C(F)(F)F conformer 3, 2.99 kcal/mol
O -0.9710 -1.0930 1.7663
C -0.8508 -0.8218 0.6112
N 0.0500 0.1593 0.1122
B -0.4510 1.2724 -0.7098
O 0.3249 2.2924 -1.1226
O -1.7736 1.2092 -0.9920
C 1.3277 0.1404 0.6437
N 1.8203 -1.0151 1.2031
N 3.0407 -0.8598 1.5840
S 3.5471 0.6738 1.2318
N 2.1479 1.1699 0.5779
C -1.6591 -1.6331 -0.4356
F -1.2397 -1.4327 -1.6800
F -2.9509 -1.3507 -0.3619
F -1.4997 -2.9230 -0.1569
H 1.2110 2.2696 -0.7405
H -2.0737 1.9422 -1.5309

**O=C(N(O)c1n[nH]c(NO)n1)N(B(O)O)c1nncs1**

1: O1-C2-N3-O4 -5°; C2-N3-O4-H21 4°; C2-N3-C5-N6 -37°; N7-C8-N9-O10 -26°; C8-N9-O10-H24 129°; hydrogen bond O4-H···O1 1.88 Å; hydrogen bond O15-H···O1 1.81 Å | 0.00
2: O1-C2-N3-O4 164°; C2-N3-O4-H21 86°; C2-N3-C5-N6 -175°; N7-C8-N9-O10 27°; C8-N9-O10-H24 -128°; hydrogen bond O4-H···N17 1.91 Å; hydrogen bond O15-H···O1 1.84 Å | 0.99
3: O1-C2-N3-O4 -136°; C2-N3-O4-H21 -124°; C2-N3-C5-N6 -114°; N7-C8-N9-O10 -26°; C8-N9-O10-H24 128°; hydrogen bond O14-H···O1 1.84 Å; hydrogen bond O15-H···N17 1.87 Å | 1.09
4: O1-C2-N3-O4 -17°; C2-N3-O4-H21 -99°; C2-N3-C5-N6 149°; N7-C8-N9-O10 -147°; C8-N9-O10-H24 -104°; hydrogen bond O14-H···O1 1.85 Å | 5.29

**O=C(N1C[C@](F)(CO)CC[C@H]1Nc1ncc[nH]1)n1cccc1**

1: O1-C2-N3-C4 3°; C4-C5-C7-O8 46°; C5-C7-O8-H27 -84°; C10-C11-N12-C13 -78°; C11-N12-C13-N14 118°; hydrogen bond O8-H···O1 2.08 Å | 0.00
2: O1-C2-N3-C4 -135°; C4-C5-C7-O8 -62°; C5-C7-O8-H27 -82°; C10-C11-N12-C13 -77°; C11-N12-C13-N14 -10°; hydrogen bond N12-H···O1 2.08 Å | 0.42
3: O1-C2-N3-C4 -135°; C4-C5-C7-O8 47°; C5-C7-O8-H27 157°; C10-C11-N12-C13 -77°; C11-N12-C13-N14 -10°; hydrogen bond N12-H···O1 2.07 Å | 0.90
4: O1-C2-N3-C4 112°; C4-C5-C7-O8 -176°; C5-C7-O8-H27 77°; C10-C11-N12-C13 -109°; C11-N12-C13-N14 118°; hydrogen bond N17-H···O1 2.00 Å | 2.45

**O=C(N1C[C@](F)(CO)CC[C@@H]1Nc1ncc[nH]1)n1cccc1**

1: O1-C2-N3-C4 148°; C4-C5-C7-O8 57°; C5-C7-O8-H27 64°; C10-C11-N12-C13 136°; C11-N12-C13-N14 -148°; hydrogen bond N17-H···O1 1.86 Å | 0.00
2: O1-C2-N3-C4 14°; C4-C5-C7-O8 176°; C5-C7-O8-H27 -61°; C10-C11-N12-C13 163°; C11-N12-C13-N14 -110°; hydrogen bond N17-H···O1 2.23 Å | 2.86
3: O1-C2-N3-C4 159°; C4-C5-C7-O8 174°; C5-C7-O8-H27 -56°; C10-C11-N12-C13 -65°; C11-N12-C13-N14 10°; hydrogen bond N12-H···O1 2.20 Å | 2.98
4: O1-C2-N3-C4 -135°; C4-C5-C7-O8 176°; C5-C7-O8-H27 -61°; C10-C11-N12-C13 162°; C11-N12-C13-N14 -143° | 3.61
5: O1-C2-N3-C4 146°; C4-C5-C7-O8 52°; C5-C7-O8-H27 63°; C10-C11-N12-C13 64°; C11-N12-C13-N14 -2°; hydrogen bond N12-H···O1 2.11 Å | 5.33